Calculated bond lengths and angles (isolated molecules, atoms numbered as in the SMILES, hydrogens last)

CC(=O)NC1(CNC(=O)c2cnc(O[C@@H](C)CN)s2)CCC1:

bond     length (Å)
C1-C2    1.510
C2=O3    1.222
C2-N4    1.356
N4-C5    1.444
C5-C6    1.523
C6-N7    1.453
N7-C8    1.353
C8=O9    1.228
C8-C10   1.471
C10:C11  1.363
C11:N12  1.372
N12:C13  1.302
C13-O14  1.326
O14-C15  1.456
C15-C16  1.509
C15-C17  1.525
C17-N18  1.453
C13:S19  1.731
C5-C20   1.549
C20-C21  1.547
C21-C22  1.546
C22-C5   1.549
S19:C10  1.729

angle       value (degrees)
C1-C2-O3    121.6
C1-C2-N4    115.0
O3-C2-N4    123.3
C2-N4-C5    124.1
N4-C5-C6    107.9
N4-C5-C20   118.8
N4-C5-C22   118.7
C6-C5-C20   111.7
C6-C5-C22   109.9
C20-C5-C22  88.8
C5-C6-N7    114.3
C6-N7-C8    122.6
N7-C8-O9    123.0
N7-C8-C10   116.2

CC(=O)N[C@@]1(Cl)CC[C@H](OCCO)[C@H](C)C1:

bond     length (Å)
C1-C2    1.509
C2=O3    1.219
C2-N4    1.362
N4-C5    1.459
C5-Cl6   1.810
C5-C7    1.523
C7-C8    1.523
C8-C9    1.523
C9-O10   1.418
O10-C11  1.416
C11-C12  1.508
C12-O13  1.413
C9-C14   1.526
C14-C15  1.527
C14-C16  1.534
C16-C5   1.527

angle       value (degrees)
C1-C2-O3    121.8
C1-C2-N4    114.9
O3-C2-N4    123.3
C2-N4-C5    124.6
N4-C5-Cl6   103.6
N4-C5-C7    111.3
N4-C5-C16   110.7
Cl6-C5-C7   108.5
Cl6-C5-C16  110.1
C7-C5-C16   112.4
C5-C7-C8    112.3
C7-C8-C9    109.9
C8-C9-O10   112.6
C8-C9-C14   111.6